Isomers (computed, gas phase, 298.15 K):

C6H12Si (±0.17 kcal/mol):

isomer,ΔH relative to the lowest isomer listed (kcal/mol)
C=C(C)/C=C\C[SiH3],3.8
C=C(C)/C=C/C[SiH3],0.0

C11H10O2S2 (±0.7 kcal/mol):

isomer,ΔH relative to the lowest isomer listed (kcal/mol)
O=C(Cc1cccs1)[C@@H](O)c1cccs1,7.6
O=C(Cc1cccs1)OCc1cccs1,0.0

C10H16O (±0.2 kcal/mol):

isomer,ΔH relative to the lowest isomer listed (kcal/mol)
CC(=O)[C@@H]1CCC[C@H]2CC[C@@H]21,8.2
CC(=O)[C@@H]1CCC[C@@H]2CC[C@H]21,4.5
CC(=O)[C@@H]1CCC[C@H]2CC[C@H]21,0.2
CC(=O)[C@@H]1CCC[C@@H]2CC[C@@H]21,0.0

C10H10O3 (±0.6 kcal/mol):

isomer,ΔH relative to the lowest isomer listed (kcal/mol)
O=C(CO)C(=O)Cc1ccccc1,3.4
COC(=O)O/C=C\c1ccccc1,0.0

C4H10ClN3O2S2 (±0.2 kcal/mol):

isomer,ΔH relative to the lowest isomer listed (kcal/mol)
NN[C@@]1(S(N)(=O)=O)C[C@H](Cl)[C@@H]1S,3.3
NN[C@@]1(S(N)(=O)=O)C[C@@H](Cl)[C@H]1S,1.8
NN[C@@]1(S(N)(=O)=O)C[C@@H](Cl)[C@@H]1S,0.3
NN[C@@]1(S(N)(=O)=O)C[C@H](Cl)[C@H]1S,0.0

C11H12O3 (±0.6 kcal/mol):

isomer,ΔH relative to the lowest isomer listed (kcal/mol)
CC(=O)OCC(=O)Cc1ccccc1,11.3
O=C(O)CC(=O)CCc1ccccc1,2.5
Cc1ccc(CC(=O)CC(=O)O)cc1,0.9
O=C(O)CCC(=O)Cc1ccccc1,0.0

C10H12N2O3 (±0.7 kcal/mol):

isomer,ΔH relative to the lowest isomer listed (kcal/mol)
COCC(=N)Cc1ccc([N+](=O)[O-])cc1,99.7
CCCC(=O)Nc1cccc([N+](=O)[O-])c1,67.6
O=C(O)c1cccc(O[C@@H]2CCNC2)n1,14.3
NC(=O)CC(=O)C[C@@H](O)c1ccncc1,10.4
CC(=O)Nc1cccc(NC(=O)CO)c1,0.0

C9H12N2O4S (±0.7 kcal/mol):

isomer,ΔH relative to the lowest isomer listed (kcal/mol)
O=[N+]([O-])CS(=O)(=O)NCCc1ccccc1,86.2
O=[N+]([O-])CNS(=O)(=O)CCc1ccccc1,81.7
CCc1cccc(S(=O)(=O)NC[N+](=O)[O-])c1,80.9
NS(=O)(=O)c1noc2c1C[C@@H]1CCO[C@H]1C2,58.3
NS(=O)(=O)[C@@H](/C=C\CO)Oc1ccncc1,49.6
O=S(=O)(Nc1cccnc1)C1COCOC1,44.6
COc1cccc(S(=O)(=O)NCC(N)=O)c1,20.0
CC(=O)Oc1cccc(S(=O)(=O)NCN)c1,19.2
COC(=O)CNS(=O)(=O)c1cccc(N)c1,16.3
CS(=O)(=O)[C@@H](Nc1ccc(N)cc1)C(=O)O,15.1
NCCNS(=O)(=O)c1cccc(C(=O)O)c1,10.3
Cc1cccc([C@@H](OC(N)=O)S(N)(=O)=O)c1,0.0